Calculated electron affinities of radicals (gas phase, 298.15 K, ±0.5 kcal/mol):

radical: anion; electron affinity (kcal/mol)
N[CH]S(=O)(=O)NCCl: N[CH-]S(=O)(=O)NCCl; 39.8
NCNS(=O)(=O)[CH]F: NCNS(=O)(=O)[CH-]F; 49.1
NC[N]S(=O)(=O)CF: NC[N-]S(=O)(=O)CF; 78.7